Bonds broken and formed, calculated (gas phase, 298.15 K, bond dissociation enthalpies in kcal/mol, from a machine-learned potential, ±0.5 kcal/mol):

c1cc2c(cn1)NCCCC2 + Cl (hydrogen chloride) -> ClC1CCNc2cnccc2C1 + [H][H] (hydrogen): ΔH 13.0 kcal/mol
  broken: C-H in c1cc2c(cn1)NCCCC2 99.0, Cl-H in Cl (hydrogen chloride) 103.0
  formed: C-Cl in ClC1CCNc2cnccc2C1 84.9, H-H in [H][H] (hydrogen) 104.1